Isomers (calculated, isolated molecules, 298.15 K)

**C13H20N6O2S (±1.3 kJ/mol)**

isomer: relative enthalpy (kJ/mol)
CN[C@@H]1C[C@@](N)(S(=O)(=O)c2nc(C(C)C)n[nH]2)c2c[nH]cc21: 0.0
CN[C@@H]1C[C@](N)(S(=O)(=O)c2nc(C(C)C)n[nH]2)c2c[nH]cc21: 1.7

**C9H15NS (±0.9 kJ/mol)**

C1CC[C@@]23N[C@@H]2SCC[C@@H]3C1: 0.0
C1CC[C@@]23N[C@@H]2SCC[C@H]3C1: 4.5

**C7H14N2 (±0.8 kJ/mol)**

C=CC[N@@]1C[C@@H]1N(C)C: 0.0
C=CC[N@@]1C[C@H]1N(C)C: 7.0

**C5H10O (±0.7 kJ/mol)**

CO[C@@H]1C[C@H]1C: 0.0
CO[C@@H]1C[C@@H]1C: 2.1

**C6H12N2O4 (±2 kJ/mol)**

COC(=O)CNC(=O)NCCO: 0.0
COCCNC(=O)[C@@H](N)C(=O)O: 1.1
CN(C)CNC(=O)CC(=O)OO: 268.9
CC(=O)O[C@@H](C[N+](=O)[O-])N(C)C: 314.2
COCCN(C)C(=O)C[N+](=O)[O-]: 367.1

**C11H15O5P (±3 kJ/mol)**

COP(=O)(OC)OCC(=O)Cc1ccccc1: 0.0
COC(=O)Cc1cccc(P(=O)(OC)OC)c1: 22.3